Bonds broken and formed, calculated (gas phase, 298.15 K, bond dissociation enthalpies in kcal/mol, machine-learned potential, ±0.4 kcal/mol)

C=S + bromine (BrBr) → hydrogen bromide (Br) + S=CBr; broken H-C in C=S 92.0, Br-Br in bromine (BrBr) 46.0; formed H-Br in hydrogen bromide (Br) 87.2, C-Br in S=CBr 64.8; ΔH 138.0 - 152.0 = -14.0 kcal/mol